Distorted molecules: calculated positions (Å), relaxed positions (Å), forces (eV/Å, ±0.009) and work on the way back, half of force times distance (eV); atoms in the order of the SMILES, hydrogens last

# C=C/C=C(/N)C(=O)C(F)(F)F

atom	x (Å)	y (Å)	z (Å)	x0 (Å)	y0 (Å)	z0 (Å)	Fx (eV/Å)	Fy (eV/Å)	Fz (eV/Å)	work (eV)
C1	-2.711	0.821	-1.738	-2.715	0.775	-1.714	2.296	-0.773	1.258	0.028
C2	-1.497	0.755	-1.044	-1.606	0.796	-0.959	-3.574	1.722	-0.026	0.229
C3	-0.750	-0.535	-0.840	-0.778	-0.377	-0.799	-8.065	7.339	-4.086	0.609
C4	0.206	-0.619	-0.112	0.364	-0.513	-0.080	11.292	-1.142	8.063	0.961
N5	0.947	-1.806	0.003	0.961	-1.758	0.133	9.199	21.217	13.903	1.477
C6	0.872	0.627	0.822	0.960	0.634	0.647	-3.067	4.203	-7.223	0.512
O7	0.691	1.827	0.297	0.801	1.795	0.358	1.262	-5.176	3.298	0.253
C8	1.808	0.508	1.944	1.862	0.314	1.869	0.393	-11.726	-1.419	1.201
F9	2.301	1.473	2.406	2.234	1.424	2.477	1.268	6.567	3.876	-0.066
F10	1.362	-0.609	2.710	1.233	-0.456	2.753	-4.006	2.721	2.558	0.522
F11	2.903	-0.346	1.711	2.974	-0.328	1.472	2.737	1.624	-3.840	0.571
H12	-3.339	1.727	-1.792	-3.330	1.653	-1.828	0.595	-0.707	-0.001	0.029
H13	-3.033	-0.123	-2.136	-3.023	-0.123	-2.235	-0.614	-0.014	-0.641	0.029
H14	-1.414	1.755	-0.506	-1.310	1.708	-0.464	1.162	-1.816	-0.552	0.092
H15	-1.239	-1.295	-1.241	-1.146	-1.277	-1.285	-1.408	-3.492	-2.096	-0.051
H16	0.808	-2.466	-0.366	0.552	-2.494	-0.420	-5.237	-20.637	-12.181	1.288
H17	2.054	-1.746	0.294	1.966	-1.772	0.075	-4.237	0.089	-0.890	0.283

Sum of the work: 7.965 eV. Energy above the relaxed shape: 7.547 eV

# C=CCc1cc(-c2ccc(OC)cc2)n[nH]1

atom	x (Å)	y (Å)	z (Å)	x0 (Å)	y0 (Å)	z0 (Å)	Fx (eV/Å)	Fy (eV/Å)	Fz (eV/Å)	work (eV)
C1	5.136	2.930	1.223	5.127	2.913	1.300	6.017	-0.652	1.652	0.042
C2	3.895	3.035	1.237	3.801	3.038	1.272	-8.943	0.923	0.705	0.434
C3	2.987	2.894	0.007	2.975	2.915	0.026	-1.211	1.330	1.358	0.034
C4	2.045	1.720	0.132	2.049	1.741	0.086	0.578	2.564	-0.706	0.044
C5	0.724	1.585	-0.219	0.739	1.572	-0.301	1.470	-0.159	0.261	0.001
C6	0.491	0.220	0.030	0.435	0.218	-0.013	-6.542	0.979	-2.190	0.229
C7	-0.830	-0.544	-0.222	-0.825	-0.499	-0.229	2.996	4.067	-0.047	0.099
C8	-1.908	0.148	-0.679	-1.972	0.175	-0.660	-2.664	1.808	-0.259	0.107
C9	-3.152	-0.513	-0.885	-3.163	-0.499	-0.865	1.282	3.479	-0.372	0.014
C10	-3.245	-1.817	-0.631	-3.235	-1.873	-0.641	1.693	-3.770	1.068	0.109
O11	-4.387	-2.444	-0.838	-4.447	-2.449	-0.868	-2.726	0.962	-0.707	0.090
C12	-4.549	-3.799	-0.631	-4.548	-3.838	-0.625	-0.229	-0.792	0.365	0.016
C13	-2.123	-2.549	-0.179	-2.104	-2.561	-0.209	1.546	2.430	-0.302	0.005
C14	-0.890	-1.847	-0.021	-0.913	-1.870	-0.009	-1.665	-4.550	0.469	0.074
N15	1.422	-0.420	0.518	1.488	-0.400	0.522	6.673	-0.994	2.091	0.214
N16	2.517	0.581	0.555	2.447	0.541	0.565	-2.436	-3.845	0.447	0.164
H17	5.737	2.636	0.373	5.691	2.732	0.394	-0.096	0.267	-0.068	0.014
H18	5.622	3.044	2.203	5.682	3.002	2.223	0.295	-0.106	-0.719	0.004
H19	3.207	3.235	2.201	3.259	3.217	2.194	2.087	-0.346	-1.940	0.064
H20	2.382	3.846	-0.156	2.371	3.811	-0.118	0.670	-1.182	0.398	0.025
H21	3.597	2.810	-0.844	3.636	2.826	-0.839	0.794	-0.370	-1.272	0.009
H22	0.173	2.359	-0.657	0.103	2.321	-0.737	-0.901	0.555	-0.429	0.038
H23	-1.900	1.284	-0.764	-1.937	1.242	-0.833	0.156	-1.747	-0.089	0.037
H24	-4.009	0.053	-1.227	-4.051	0.021	-1.197	-0.007	-0.117	0.016	0.002
H25	-3.880	-4.334	-1.274	-3.879	-4.403	-1.276	0.312	-0.605	-0.519	0.022
H26	-4.304	-4.075	0.387	-4.324	-4.074	0.416	-0.010	-0.072	0.402	0.006
H27	-5.596	-4.106	-0.832	-5.576	-4.107	-0.842	0.689	0.563	-0.007	0.007
H28	-2.087	-3.582	0.011	-2.133	-3.625	-0.029	-0.421	-1.036	0.089	0.030
H29	-0.033	-2.439	0.269	-0.033	-2.404	0.324	0.087	0.279	0.099	0.008
H30	3.374	0.302	0.968	3.340	0.320	0.970	0.508	0.135	0.206	-0.007

Sum of the work: 1.936 eV. Energy above the relaxed shape: 1.936 eV

# C=CC[C@@H]1N[C@@H]1B(O)O

atom	x (Å)	y (Å)	z (Å)	x0 (Å)	y0 (Å)	z0 (Å)	Fx (eV/Å)	Fy (eV/Å)	Fz (eV/Å)	work (eV)
C1	0.170	-2.137	-1.187	0.075	-2.116	-1.123	-1.863	0.396	7.652	0.338
C2	-0.185	-2.044	0.185	-0.206	-2.058	0.178	0.633	-1.429	-3.447	0.015
C3	0.178	-0.985	1.134	0.156	-0.934	1.104	-0.806	2.328	-1.066	0.084
C4	1.073	0.058	0.499	1.081	0.087	0.506	0.304	-0.116	0.884	0.003
N5	0.998	1.442	1.032	1.038	1.432	1.077	2.069	0.469	1.204	0.066
C6	0.622	1.159	-0.336	0.608	1.224	-0.338	-1.730	1.492	-2.319	0.063
B7	-0.984	1.517	-0.519	-0.918	1.495	-0.558	4.570	-2.564	-6.974	0.315
O8	-1.646	1.907	0.458	-1.693	1.837	0.506	-3.399	1.589	4.608	0.135
O9	-1.483	1.393	-1.877	-1.452	1.396	-1.803	-0.836	0.708	2.889	0.095
H10	-0.229	-2.866	-1.738	-0.236	-2.962	-1.718	-1.099	-2.678	-2.110	0.111
H11	0.603	-1.321	-1.541	0.606	-1.323	-1.629	2.042	3.055	-2.078	0.091
H12	-0.731	-2.857	0.632	-0.755	-2.877	0.630	-0.233	-0.317	-0.088	0.006
H13	-0.740	-0.443	1.507	-0.756	-0.440	1.446	0.703	-0.646	-0.376	0.005
H14	0.645	-1.364	1.998	0.624	-1.345	2.002	0.639	-0.650	1.121	-0.011
H15	2.071	-0.253	0.248	2.063	-0.293	0.249	0.267	-0.382	0.119	0.007
H16	1.968	1.860	1.119	1.967	1.833	1.107	-1.622	-0.723	-0.211	0.012
H17	1.313	1.489	-1.162	1.306	1.532	-1.108	-0.777	-0.436	0.923	0.018
H18	-1.130	1.871	1.280	-1.119	1.923	1.278	0.095	0.214	-0.228	0.006
H19	-2.439	1.630	-1.796	-2.391	1.587	-1.804	1.048	-0.307	-0.502	0.034

Sum of the work: 1.394 eV. Energy above the relaxed shape: 1.394 eV

# C#CCC(=O)/C=C\C(O)O

atom	x (Å)	y (Å)	z (Å)	x0 (Å)	y0 (Å)	z0 (Å)	Fx (eV/Å)	Fy (eV/Å)	Fz (eV/Å)	work (eV)
C1	-1.314	3.384	0.326	-1.350	3.419	0.371	3.026	6.401	1.889	0.100
C2	-1.803	2.414	0.025	-1.712	2.323	0.027	-4.347	-8.310	-1.819	0.178
C3	-2.222	1.096	-0.225	-2.122	0.982	-0.373	-0.581	-5.073	-5.801	0.689
C4	-0.969	-0.118	-0.194	-1.021	-0.055	-0.199	2.040	16.867	-7.451	0.497
O5	-1.198	-0.996	0.350	-1.280	-1.131	0.310	-4.601	-16.658	9.483	1.123
C6	0.381	0.211	-0.692	0.314	0.300	-0.717	-18.558	13.830	-7.173	1.327
C7	1.327	-0.307	-0.366	1.435	-0.370	-0.420	22.540	-9.190	4.239	1.392
C8	1.618	-1.528	0.589	1.526	-1.558	0.501	0.284	-1.883	-9.017	0.412
O9	2.899	-1.834	0.858	2.884	-1.760	0.739	0.754	-1.002	0.009	-0.043
O10	0.964	-2.691	-0.247	1.005	-2.727	-0.082	1.687	1.484	2.146	0.185
H11	-1.069	4.272	0.719	-1.037	4.387	0.677	1.037	2.557	0.835	0.146
H12	-3.161	0.427	0.043	-2.987	0.647	0.196	1.804	2.325	0.569	0.456
H13	-2.470	0.948	-1.583	-2.398	0.985	-1.430	0.770	0.783	3.475	0.308
H14	0.239	1.350	-1.245	0.366	1.168	-1.361	1.104	-3.439	0.930	0.329
H15	2.368	0.044	-0.869	2.376	-0.054	-0.851	-2.156	-0.580	1.379	0.032
H16	1.066	-1.260	1.305	0.990	-1.350	1.434	-4.253	0.692	6.597	0.556
H17	2.934	-2.802	1.060	2.965	-2.586	1.223	-0.146	1.320	-0.269	0.118
H18	0.042	-2.578	-0.018	0.047	-2.622	-0.043	-0.404	-0.125	-0.024	0.002

Sum of the work: 7.809 eV. Energy above the relaxed shape: 7.602 eV

# C=C[C@@H](S/C=C\C#CC)C(N)=O

atom	x (Å)	y (Å)	z (Å)	x0 (Å)	y0 (Å)	z0 (Å)	Fx (eV/Å)	Fy (eV/Å)	Fz (eV/Å)	work (eV)
C1	-0.295	3.133	-0.485	-0.492	3.174	-0.427	-3.086	0.710	4.582	0.451
C2	-0.291	2.414	-1.608	-0.246	2.528	-1.564	1.477	1.332	3.093	0.177
C3	0.494	1.189	-1.707	0.449	1.200	-1.691	-3.826	-1.478	0.661	0.083
S4	0.755	0.405	-0.084	0.695	0.303	-0.137	0.016	-0.549	-0.851	0.050
C5	-0.894	-0.091	0.193	-0.968	-0.073	0.242	0.629	3.149	-3.879	-0.090
C6	-1.186	-0.883	1.144	-1.312	-0.863	1.273	-8.807	-1.010	0.611	0.584
C7	-0.438	-1.298	2.090	-0.355	-1.467	2.132	12.320	-8.604	11.375	1.477
C8	0.567	-2.063	2.889	0.484	-1.968	2.845	-15.282	10.383	-12.994	1.413
C9	1.398	-2.550	3.697	1.497	-2.569	3.704	8.542	-3.621	6.364	0.480
C10	-0.269	0.394	-2.800	-0.196	0.354	-2.804	2.515	-4.632	-0.765	0.186
N11	0.179	-0.994	-2.928	0.141	-0.957	-2.816	1.891	3.920	4.889	0.310
O12	-1.006	0.847	-3.616	-0.900	0.865	-3.653	-0.930	1.207	-0.252	-0.034
H13	-0.083	2.738	0.669	-0.220	2.765	0.536	-0.079	0.705	-3.485	0.247
H14	-1.072	3.983	-0.352	-0.980	4.137	-0.446	1.897	-0.850	-0.821	0.060
H15	-0.471	2.958	-2.455	-0.546	2.954	-2.512	-1.070	0.683	-2.284	0.104
H16	1.404	1.485	-2.005	1.475	1.376	-2.033	3.513	0.413	-1.521	0.123
H17	-1.691	0.356	-0.391	-1.721	0.382	-0.387	0.347	0.017	-0.260	-0.006
H18	-2.423	-1.059	1.424	-2.361	-1.045	1.463	3.198	0.435	-1.212	0.079
H19	2.428	-2.063	3.549	2.450	-2.056	3.588	-0.985	-0.523	0.317	-0.006
H20	1.219	-2.485	4.800	1.201	-2.509	4.750	-0.166	-0.289	-0.788	0.025
H21	1.575	-3.589	3.358	1.644	-3.618	3.451	0.124	-0.063	0.802	0.042
H22	0.608	-1.275	-1.976	0.562	-1.376	-2.007	-1.043	-0.091	-2.546	0.068
H23	-0.265	-1.624	-3.508	-0.301	-1.538	-3.505	-1.199	-1.241	-1.036	-0.033

Sum of the work: 5.791 eV. Energy above the relaxed shape: 6.370 eV